Calculated conformers (gas phase, atoms numbered as in the SMILES, hydrogens last, ±0.4 kJ/mol)

C#CC(=O)CCC(=O)[C@@H]1CO1:

{"conformer": "1", "shape": "C2-C3-C5-C6 -180°; C3-C5-C6-C7 68°; C5-C6-C7-O8 30°; C6-C7-C9-C10 55°", "relative_energy_kj_per_mol": 0.0}
{"conformer": "2", "shape": "C2-C3-C5-C6 174°; C3-C5-C6-C7 -71°; C5-C6-C7-O8 -5°; C6-C7-C9-C10 58°", "relative_energy_kj_per_mol": 7.5}
{"conformer": "3", "shape": "C2-C3-C5-C6 -178°; C3-C5-C6-C7 -64°; C5-C6-C7-O8 -34°; C6-C7-C9-C10 122°", "relative_energy_kj_per_mol": 17.6}

C/N=C(/CC(F)F)C1CC1:

{"conformer": "1", "shape": "N2-C3-C4-C5 -80°; C3-C4-C5-F6 178°; N2-C3-C8-C9 164°", "relative_energy_kj_per_mol": 0.0}
{"conformer": "2", "shape": "N2-C3-C4-C5 72°; C3-C4-C5-F6 63°; N2-C3-C8-C9 -79°", "relative_energy_kj_per_mol": 1.7}
{"conformer": "3", "shape": "N2-C3-C4-C5 124°; C3-C4-C5-F6 -179°; N2-C3-C8-C9 146°", "relative_energy_kj_per_mol": 6.2}
{"conformer": "4", "shape": "N2-C3-C4-C5 -95°; C3-C4-C5-F6 52°; N2-C3-C8-C9 177°", "relative_energy_kj_per_mol": 8.5}